## Reaction thermochemistry (calculated, isolated molecules, 298.15 K, machine-learned potential, ±3 kJ/mol)

reaction                                                                                          type                                                reaction enthalpy (kJ/mol)  ΔG (kJ/mol)  log10 K
CC(=O)CS(=O)(=O)NCC(F)(F)F + hydroxylamine (NO) = CC(CS(=O)(=O)NCC(F)(F)F)=NO + water (O)         oxime formation                                     -49.2                       -44.8        7.8
CC(=O)CS(=O)(=O)NCC(N)=O + chlorine (ClCl) = NC(=O)CNS(=O)(=O)CC(=O)CCl + hydrogen chloride (Cl)  chlorination of a saturated carbon                  -97.7                       -94.0        16.5
CC(=O)CS(=O)(=O)NCC=O + hydrogen cyanide (C#N) = CC(=O)CS(=O)(=O)NCC(O)C#N                        addition of hydrogen cyanide to the carbonyl group  -69.4                       -18.5        3.2